A relaxed molecule: calculated positions (Å); atoms in the order of the SMILES, hydrogens last

# O=C(O)[C@@H](Cc1ccccc1)[C@@H]1CO1

Bonds of each atom but hydrogen, with their lengths:
O1: C2 1.203
C2: O1 1.203, O3 1.347, C4 1.510
O3: C2 1.347, H15 0.966
C4: C2 1.510, C5 1.544, C12 1.502, H16 1.091
C5: C4 1.544, C6 1.504, H17 1.090, H18 1.091
C6: C5 1.504, C7 1.393, C11 1.395
C7: C6 1.393, C8 1.392, H19 1.083
C8: C7 1.392, C9 1.390, H20 1.080
C9: C8 1.390, C10 1.391, H21 1.081
C10: C9 1.391, C11 1.390, H22 1.082
C11: C6 1.395, C10 1.390, H23 1.083
C12: C4 1.502, C13 1.459, O14 1.429, H24 1.084
C13: C12 1.459, O14 1.433, H25 1.082, H26 1.082
O14: C12 1.429, C13 1.433

O1: at (-3.656, -1.168, 0.486)
C2: at (-2.665, -1.549, -0.080)
O3: at (-2.687, -2.500, -1.034)
C4: at (-1.276, -0.995, 0.128)
C5: at (-1.085, 0.198, -0.833)
C6: at (0.327, 0.714, -0.798)
C7: at (0.655, 1.872, -0.096)
C8: at (1.976, 2.305, -0.016)
C9: at (2.985, 1.582, -0.641)
C10: at (2.666, 0.429, -1.351)
C11: at (1.346, 0.002, -1.430)
C12: at (-1.093, -0.588, 1.562)
C13: at (0.223, -0.644, 2.189)
O14: at (-0.765, -1.644, 2.467)
H15: at (-3.611, -2.766, -1.130)
H16: at (-0.550, -1.772, -0.116)
H17: at (-1.338, -0.128, -1.842)
H18: at (-1.786, 0.987, -0.558)
H19: at (-0.128, 2.436, 0.396)
H20: at (2.213, 3.204, 0.534)
H21: at (4.011, 1.915, -0.577)
H22: at (3.445, -0.136, -1.845)
H23: at (1.103, -0.897, -1.983)
H24: at (-1.829, 0.110, 1.944)
H25: at (1.068, -0.983, 1.604)
H26: at (0.448, 0.017, 3.015)